Distorted molecules, calculated positions (Å), displacements from the relaxed shape (Å), forces (kcal/mol/Å, ±0.2) and work on the way back, half of force times distance (kcal/mol). Atoms in the order of the SMILES, hydrogens last

CC(=O)O[C@H](CC(=O)O)Cc1ccco1:

27
positions, displacements, forces, work
C -3.216 0.548 1.991 0.011 0.054 0.029 -40.9 -33.8 -59.1 2.0
C -2.459 1.017 0.784 -0.007 0.005 -0.004 -12.6 0.4 41.2 0.0
O -2.905 1.682 -0.090 0.001 0.017 0.026 -16.9 19.4 -37.2 0.3
O -1.205 0.655 0.895 -0.047 0.011 0.027 57.2 -6.4 -26.9 1.7
C -0.294 1.093 -0.217 0.008 0.003 -0.015 -18.4 6.3 16.6 0.2
C -0.493 0.185 -1.411 0.028 -0.002 -0.007 -20.4 6.4 16.5 0.3
C 0.272 0.619 -2.588 -0.015 0.006 0.006 28.1 -0.9 -12.1 0.2
O 0.893 1.662 -2.652 -0.006 0.016 0.047 -13.4 -20.8 -11.8 0.4
O 0.239 -0.335 -3.573 0.005 -0.033 0.007 12.8 32.2 -4.9 0.5
C 1.110 1.058 0.350 -0.008 0.000 -0.006 10.4 36.5 -15.9 0.0
C 1.610 -0.266 0.585 -0.027 0.047 -0.010 20.2 -86.2 25.1 2.4
C 1.587 -1.161 1.631 -0.017 0.002 -0.021 6.8 -5.7 -1.8 0.0
C 2.234 -2.410 1.242 -0.004 -0.036 0.020 -6.6 60.8 -43.4 1.5
C 2.617 -2.165 -0.056 0.012 0.002 0.008 -25.6 5.4 33.3 0.0
O 2.203 -0.931 -0.451 -0.046 -0.014 0.017 16.5 6.7 -23.9 0.6
H -4.265 0.833 1.917 -0.009 0.007 0.028 5.7 3.8 1.6 0.0
H -3.179 -0.539 1.990 0.004 0.054 0.016 -0.3 -3.6 0.2 0.1
H -2.788 0.840 2.864 -0.009 -0.012 -0.023 28.8 25.9 56.0 0.9
H -0.569 2.120 -0.469 0.001 0.007 -0.010 0.3 -5.4 1.1 0.0
H -0.331 -0.839 -1.147 -0.051 0.007 0.014 12.4 -14.7 0.7 0.4
H -1.529 0.203 -1.696 0.042 -0.019 0.000 -14.8 5.0 -3.5 0.4
H 0.754 0.045 -4.322 -0.003 -0.011 -0.013 -10.3 -9.0 15.1 0.0
H 1.805 1.580 -0.367 0.037 0.007 -0.018 -18.6 -9.4 15.0 0.5
H 1.141 1.597 1.292 0.018 -0.017 0.000 -3.0 4.8 0.7 0.1
H 1.187 -0.969 2.593 0.011 -0.019 -0.022 -7.2 4.8 13.3 0.2
H 2.391 -3.301 1.768 -0.008 -0.030 -0.026 2.6 -18.3 17.4 0.0
H 3.091 -2.776 -0.777 -0.019 -0.005 0.018 7.3 -4.3 -13.3 0.2

Sum of the work: 13.2 kcal/mol. Energy above the relaxed shape: 13.1 kcal/mol

Clc1ccc(C2=C[C@H]3C=CC[C@@H]2C3)cc1:

28
positions, displacements, forces, work
Cl -4.579 -0.675 -3.542 -0.134 0.031 0.051 36.0 2.1 13.5 2.0
C -3.018 -0.315 -2.612 0.062 0.052 -0.028 -89.9 10.1 -22.9 2.2
C -3.018 0.914 -2.031 -0.097 0.006 0.020 97.1 35.1 32.8 4.3
C -1.788 1.218 -1.207 0.037 0.043 0.040 -67.8 -106.5 -70.0 4.9
C -0.873 0.170 -0.988 0.002 -0.016 -0.031 -53.7 -9.8 -54.9 -0.9
C 0.219 0.389 -0.165 -0.066 -0.078 -0.057 26.9 127.5 82.3 8.2
C 0.384 1.534 0.682 -0.108 -0.006 0.005 94.2 -123.8 -28.2 4.8
C 1.859 1.272 1.490 0.092 -0.081 0.012 -117.6 109.8 87.8 9.3
C 1.435 0.460 2.784 0.012 -0.100 0.061 21.7 55.5 -67.4 4.7
C 1.076 -0.775 2.841 -0.032 -0.040 0.230 169.9 214.3 -511.7 65.8
C 1.146 -1.377 1.282 0.059 0.077 -0.004 -93.2 -80.5 34.2 5.9
C 1.352 -0.435 0.041 -0.072 0.085 -0.068 65.8 -85.0 58.1 8.0
C 2.494 0.385 0.655 -0.057 -0.039 0.115 -30.7 81.8 -219.9 13.4
C -1.062 -1.103 -1.660 0.000 -0.021 -0.147 84.1 1.4 102.0 7.5
C -2.157 -1.335 -2.353 0.000 0.031 -0.031 -30.2 -80.5 -56.9 0.4
H -3.638 1.731 -2.357 0.008 0.054 -0.083 -9.4 -4.1 5.8 0.4
H -1.669 2.121 -0.777 0.031 -0.050 0.070 7.0 64.4 28.1 0.5
H -0.200 2.354 0.738 -0.007 -0.010 -0.089 -42.7 55.8 13.4 0.7
H 2.293 2.384 1.774 0.014 0.103 0.054 -15.3 -72.6 -14.5 4.2
H 1.419 1.085 3.549 0.010 0.034 -0.137 -4.7 54.8 89.2 5.2
H 0.828 -1.194 3.486 -0.015 0.114 -0.005 -159.4 -273.6 404.1 15.4
H 0.067 -1.936 1.166 -0.036 -0.024 0.024 47.8 30.0 4.7 1.2
H 1.786 -2.272 1.137 -0.019 0.007 -0.178 4.4 16.7 13.6 1.2
H 1.644 -1.137 -0.757 -0.021 -0.040 0.026 -1.2 14.7 0.7 0.3
H 3.312 0.001 0.939 -0.058 0.088 -0.107 123.2 -93.4 67.2 11.3
H 3.023 1.000 -0.246 0.089 0.025 0.072 -33.1 -18.5 30.4 0.6
H -0.375 -1.958 -1.231 -0.026 -0.089 0.079 -32.2 37.7 -33.8 2.6
H -2.350 -2.373 -2.774 -0.057 -0.023 -0.030 3.0 36.5 12.2 0.7

Sum of the work: 184.9 kcal/mol. Energy above the relaxed shape: 171.8 kcal/mol

N#CCNC(=O)[C@H](N)C#N:

16
positions, displacements, forces, work
N 0.341 4.033 0.971 0.000 0.156 -0.151 72.4 -205.5 6.2 16.5
C 0.796 2.833 0.967 -0.044 -0.019 0.031 -81.8 270.7 -20.2 1.1
C 1.473 1.648 0.712 0.021 0.117 -0.018 -104.8 -86.0 -30.3 5.9
N 0.361 0.553 0.578 -0.100 0.052 0.034 3.2 -38.7 -100.6 2.9
C 0.240 -0.143 -0.720 -0.024 -0.093 -0.045 85.1 35.6 -58.1 1.4
O 1.004 -0.026 -1.782 0.084 -0.220 -0.119 -61.9 6.9 118.4 10.4
C -0.971 -1.051 -0.967 -0.038 -0.036 -0.239 -45.7 170.8 149.6 20.1
N -1.360 -1.421 0.688 0.031 -0.008 0.093 -256.8 406.9 -66.7 8.7
C -0.764 -2.268 -1.438 -0.159 -0.119 0.168 73.1 -208.0 -219.3 11.9
N -0.422 -3.130 -2.292 -0.037 -0.029 -0.067 -51.5 108.9 131.9 5.0
H 2.163 1.408 -0.019 0.096 -0.149 0.149 23.5 17.5 -52.9 4.1
H 1.886 1.303 1.523 -0.203 -0.002 -0.061 61.8 -28.5 110.8 9.6
H -0.228 0.083 1.297 -0.031 -0.180 0.028 16.6 20.4 -11.4 2.3
H -1.727 -0.208 -1.380 0.001 0.236 -0.170 26.1 -63.3 14.3 8.7
H -2.357 -1.593 0.513 -0.003 0.124 -0.045 12.0 -7.4 19.4 0.9
H -0.943 -2.099 0.664 -0.097 0.092 -0.275 228.8 -400.3 8.8 30.7

Sum of the work: 140.1 kcal/mol. Energy above the relaxed shape: 156.6 kcal/mol